**Bond dissociation enthalpies, computed (gas phase, 298.15 K, from a machine-learned potential, ±2 kJ/mol)**

CCN1CCC(O)CC1=O

bond	radicals formed	bond dissociation enthalpy (kJ/mol)
O-H	CCN1CCC([O])CC1=O + hydrogen atom ([H])	447
C-H	[CH2]CN1CCC(O)CC1=O + hydrogen atom ([H])	428
C-H	CCN1C[CH]C(O)CC1=O + hydrogen atom ([H])	423
C-O	CCN1CC[CH]CC1=O + hydroxyl radical ([OH])	401
C-H	CCN1CCC(O)[CH]C1=O + hydrogen atom ([H])	401
C-H	CCN1CC[C](O)CC1=O + hydrogen atom ([H])	397
C-H	C[CH]N1CCC(O)CC1=O + hydrogen atom ([H])	395
C-N	ethyl radical ([CH2]C) + O=C1CC(O)CC[N]1	388
C-H	CCN1[CH]CC(O)CC1=O + hydrogen atom ([H])	381
C-C	methyl radical ([CH3]) + [CH2]N1CCC(O)CC1=O	349

CCN1CCC(S(C)(=O)=O)CC1=O

bond	radicals formed	bond dissociation enthalpy (kJ/mol)
C-H	[CH2]S(=O)(=O)C1CCN(CC)C(=O)C1 + hydrogen atom ([H])	438
C-H	[CH2]CN1CCC(S(C)(=O)=O)CC1=O + hydrogen atom ([H])	427
C-H	CCN1C[CH]C(S(C)(=O)=O)CC1=O + hydrogen atom ([H])	418
C-H	CCN1CC[C](S(C)(=O)=O)CC1=O + hydrogen atom ([H])	411
C-H	CCN1CCC(S(C)(=O)=O)[CH]C1=O + hydrogen atom ([H])	396
C-H	C[CH]N1CCC(S(C)(=O)=O)CC1=O + hydrogen atom ([H])	395
C-N	ethyl radical ([CH2]C) + CS(=O)(=O)C1CC[N]C(=O)C1	393
C-H	CCN1[CH]CC(S(C)(=O)=O)CC1=O + hydrogen atom ([H])	380
C-C	methyl radical ([CH3]) + [CH2]N1CCC(S(C)(=O)=O)CC1=O	350
C-S	CCN1CCC([S](=O)=O)CC1=O + methyl radical ([CH3])	302
C-S	CCN1CC[CH]CC1=O + C[S](=O)=O	299

CCN1CCC(S)CC1=O

bond	radicals formed	bond dissociation enthalpy (kJ/mol)
C-H	[CH2]CN1CCC(S)CC1=O + hydrogen atom ([H])	427
C-H	CCN1C[CH]C(S)CC1=O + hydrogen atom ([H])	412
C-H	C[CH]N1CCC(S)CC1=O + hydrogen atom ([H])	395
C-H	CCN1CCC(S)[CH]C1=O + hydrogen atom ([H])	393
C-N	ethyl radical ([CH2]C) + O=C1CC(S)CC[N]1	390
C-H	CCN1CC[C](S)CC1=O + hydrogen atom ([H])	389
C-H	CCN1[CH]CC(S)CC1=O + hydrogen atom ([H])	378
S-H	CCN1CCC([S])CC1=O + hydrogen atom ([H])	368
C-C	methyl radical ([CH3]) + [CH2]N1CCC(S)CC1=O	349
C-S	CCN1CC[CH]CC1=O + sulfanyl radical ([SH])	310

CN(C)C1CCN(C#N)C(=O)C1

bond	radicals formed	bond dissociation enthalpy (kJ/mol)
C-N	CN(C)C1CC[N]C(=O)C1 + [C]#N	483
C-H	CN(C)C1[CH]CN(C#N)C(=O)C1 + hydrogen atom ([H])	419
C-H	CN(C)C1C[CH]N(C#N)C(=O)C1 + hydrogen atom ([H])	397
C-H	CN(C)C1[CH]C(=O)N(C#N)CC1 + hydrogen atom ([H])	395
C-H	[CH2]N(C)C1CCN(C#N)C(=O)C1 + hydrogen atom ([H])	390
C-H	CN(C)[C]1CCN(C#N)C(=O)C1 + hydrogen atom ([H])	386
C-N	C[N]C + N#CN1CC[CH]CC1=O	328
C-N	methyl radical ([CH3]) + C[N]C1CCN(C#N)C(=O)C1	327

CN(C)C1CCN(C(=O)O)C(=O)C1

bond	radicals formed	bond dissociation enthalpy (kJ/mol)
C-O	CN(C)C1CCN([C]=O)C(=O)C1 + hydroxyl radical ([OH])	476
O-H	CN(C)C1CCN(C([O])=O)C(=O)C1 + hydrogen atom ([H])	473
C-N	CN(C)C1CC[N]C(=O)C1 + O=[C]O	436
C-H	CN(C)C1[CH]CN(C(=O)O)C(=O)C1 + hydrogen atom ([H])	415
C-H	CN(C)C1C[CH]N(C(=O)O)C(=O)C1 + hydrogen atom ([H])	396
C-H	CN(C)C1[CH]C(=O)N(C(=O)O)CC1 + hydrogen atom ([H])	388
C-H	[CH2]N(C)C1CCN(C(=O)O)C(=O)C1 + hydrogen atom ([H])	385
C-H	CN(C)[C]1CCN(C(=O)O)C(=O)C1 + hydrogen atom ([H])	383
C-N	methyl radical ([CH3]) + C[N]C1CCN(C(=O)O)C(=O)C1	325
C-N	C[N]C + O=C(O)N1CC[CH]CC1=O	322

CN(C)C1CCN(C(F)(F)F)C(=O)C1

bond	radicals formed	bond dissociation enthalpy (kJ/mol)
C-F	CN(C)C1CCN([C](F)F)C(=O)C1 + fluorine atom ([F])	521
C-H	CN(C)C1[CH]CN(C(F)(F)F)C(=O)C1 + hydrogen atom ([H])	417
C-N	CN(C)C1CC[N]C(=O)C1 + F[C](F)F	410
C-H	CN(C)C1C[CH]N(C(F)(F)F)C(=O)C1 + hydrogen atom ([H])	393
C-H	CN(C)C1[CH]C(=O)N(C(F)(F)F)CC1 + hydrogen atom ([H])	391
C-H	[CH2]N(C)C1CCN(C(F)(F)F)C(=O)C1 + hydrogen atom ([H])	386
C-H	CN(C)[C]1CCN(C(F)(F)F)C(=O)C1 + hydrogen atom ([H])	383
C-N	C[N]C + O=C1C[CH]CCN1C(F)(F)F	327
C-N	methyl radical ([CH3]) + C[N]C1CCN(C(F)(F)F)C(=O)C1	324

CN(C)C1CCN(C2CC2)C(=O)C1

bond	radicals formed	bond dissociation enthalpy (kJ/mol)
C-H	CN(C)C1CCN(C2[CH]C2)C(=O)C1 + hydrogen atom ([H])	458
C-H	CN(C)C1CCN([C]2CC2)C(=O)C1 + hydrogen atom ([H])	427
C-N	CN(C)C1CC[N]C(=O)C1 + [CH]1CC1	421
C-H	CN(C)C1[CH]CN(C2CC2)C(=O)C1 + hydrogen atom ([H])	418
C-H	CN(C)C1[CH]C(=O)N(C2CC2)CC1 + hydrogen atom ([H])	399
C-H	[CH2]N(C)C1CCN(C2CC2)C(=O)C1 + hydrogen atom ([H])	395
C-H	CN(C)[C]1CCN(C2CC2)C(=O)C1 + hydrogen atom ([H])	385
C-H	CN(C)C1C[CH]N(C2CC2)C(=O)C1 + hydrogen atom ([H])	384
C-N	C[N]C + O=C1C[CH]CCN1C1CC1	328
C-N	methyl radical ([CH3]) + C[N]C1CCN(C2CC2)C(=O)C1	325

CN(C)C1CCN(CN)C(=O)C1

bond	radicals formed	bond dissociation enthalpy (kJ/mol)
N-H	CN(C)C1CCN(C[NH])C(=O)C1 + hydrogen atom ([H])	425
C-H	CN(C)C1[CH]CN(CN)C(=O)C1 + hydrogen atom ([H])	418
C-H	CN(C)C1[CH]C(=O)N(CN)CC1 + hydrogen atom ([H])	394
C-H	[CH2]N(C)C1CCN(CN)C(=O)C1 + hydrogen atom ([H])	386
C-H	CN(C)[C]1CCN(CN)C(=O)C1 + hydrogen atom ([H])	383
C-H	CN(C)C1CCN([CH]N)C(=O)C1 + hydrogen atom ([H])	382
C-H	CN(C)C1C[CH]N(CN)C(=O)C1 + hydrogen atom ([H])	378
C-N	CN(C)C1CC[N]C(=O)C1 + [CH2]N	371
C-N	[CH2]N1CCC(N(C)C)CC1=O + amino radical ([NH2])	345
C-N	C[N]C + NCN1CC[CH]CC1=O	326
C-N	methyl radical ([CH3]) + C[N]C1CCN(CN)C(=O)C1	323